Distorted molecules, calculated positions (Å) and forces (meV/Å, ±9). Atoms in the order of the SMILES, hydrogens last

COc1ccc(/C=N/OC(=O)CC(=O)O)cc1

Energy above the relaxed shape: 293 meV

atom x y z Fx Fy Fz
C1 -1.946 2.714 -4.093 9 -16 10
O2 -1.920 2.654 -2.679 -17 24 51
C3 -1.258 1.616 -2.116 163 -240 125
C4 -1.249 1.594 -0.714 502 -799 1562
C5 -0.603 0.583 0.049 -153 232 -7058
C6 0.052 -0.436 -0.749 -393 616 1448
C7 0.749 -1.521 -0.071 43 -83 -175
N8 0.744 -1.591 1.204 4 -2 21
O9 1.499 -2.705 1.630 10 -7 26
C10 1.553 -2.802 2.991 0 22 -34
O11 2.195 -3.690 3.468 14 -32 14
C12 0.751 -1.802 3.792 -23 26 18
C13 1.096 -0.356 3.544 10 -26 -4
O14 0.318 0.557 3.578 -25 14 3
O15 2.416 -0.192 3.343 8 -30 -2
C16 0.040 -0.404 -2.138 -124 201 250
C17 -0.610 0.615 -2.832 -40 55 -8
H18 -0.938 2.803 -4.501 -10 4 1
H19 -2.434 1.834 -4.514 -3 -6 -2
H20 -2.520 3.599 -4.342 9 1 1
H21 -1.758 2.387 -0.184 -58 97 -107
H22 -0.597 0.574 1.044 24 -21 3808
H23 1.276 -2.266 -0.661 24 -34 15
H24 0.948 -2.030 4.838 -1 -1 -4
H25 -0.310 -1.919 3.590 4 -7 -4
H26 2.560 0.753 3.214 12 31 -2
H27 0.545 -1.181 -2.695 9 -21 42
H28 -0.601 0.613 -3.911 0 0 5

Bond to hydrogen, length, relaxed length, force on H away from its neighbour:
C1–H18 1.091 1.091 -9
C1–H19 1.091 1.091 7
C1–H20 1.084 1.084 -4
C4–H21 1.081 1.081 46
C5–H22 0.995 1.082 3808
C7–H23 1.087 1.087 27
C12–H24 1.089 1.089 -4
C12–H25 1.086 1.086 -2
O15–H26 0.965 0.965 32
C16–H27 1.081 1.081 -2
C17–H28 1.079 1.079 -5

CC(C)OP(=O)(O)O

Energy above the relaxed shape: 1933 meV

atom x y z Fx Fy Fz
C1 -0.990 1.710 -0.335 2579 -819 -1159
C2 0.281 0.959 0.094 -1854 -2181 -851
C3 1.570 1.357 -0.489 1368 -605 2711
O4 0.084 -0.337 -0.518 -1661 -4439 -308
P5 -0.599 -1.653 0.207 1971 4307 5845
O6 -1.831 -1.521 1.046 1424 10 -1854
O7 -0.635 -2.705 -0.860 5571 243 -938
O8 0.691 -2.034 1.300 -1199 1328 -3751
H9 -0.917 1.709 -1.443 -362 584 714
H10 -1.881 1.263 -0.031 -1186 -1318 486
H11 -0.983 2.626 0.140 53 2502 320
H12 0.352 0.651 1.100 81 913 1665
H13 2.422 0.760 -0.085 -954 -731 -965
H14 1.524 1.432 -1.521 245 311 -1816
H15 1.888 2.190 0.044 174 2712 90
H16 -1.441 -2.996 -1.042 -5420 -2080 -1276
H17 0.363 -2.514 2.030 -830 -737 1087

Bond to hydrogen, length, relaxed length, force on H away from its neighbour:
C1–H9 1.110 1.089 -737
C1–H10 1.042 1.088 1721
C1–H11 1.032 1.090 2369
C2–H12 1.054 1.092 1327
C3–H13 1.116 1.087 -687
C3–H14 1.036 1.089 1821
C3–H15 1.039 1.089 2274
O7–H16 0.876 0.960 5943
O8–H17 0.933 0.961 1521

Nc1ccc([C@H]2O[C@H]2CC(=O)O)cc1

Energy above the relaxed shape: 6790 meV

atom x y z Fx Fy Fz
N1 -2.762 -1.377 -2.662 -195 -1110 8100
C2 -2.065 -0.647 -1.625 5745 -513 -13814
C3 -0.847 0.022 -2.056 -144 -392 -5919
C4 -0.050 0.913 -1.396 -6128 -5459 -2484
C5 -0.289 0.961 -0.158 -5570 -790 9505
C6 0.367 1.743 0.758 5548 3972 4697
O7 0.144 1.765 2.216 -1450 -1242 -402
C8 1.348 1.159 1.861 -889 439 -2799
C9 1.622 -0.322 1.927 -6545 800 1194
C10 2.591 -0.825 1.046 -1918 1449 1944
O11 3.205 -0.237 0.301 4596 6420 -6335
O12 2.781 -2.017 1.166 2883 -10883 -250
C13 -1.441 0.362 0.474 -46 -1332 -6095
C14 -2.292 -0.366 -0.472 -6090 158 14723
H15 -3.676 -1.441 -2.273 -954 -516 -721
H16 -2.699 -1.169 -3.555 593 1780 -4702
H17 -0.581 0.010 -3.231 -788 -507 2594
H18 0.703 1.244 -1.806 7355 3731 -4154
H19 0.674 2.807 0.544 -317 -1342 -481
H20 2.146 1.810 2.033 1471 588 368
H21 1.788 -0.612 2.924 478 -493 1342
H22 0.565 -0.883 1.688 2393 1222 409
H23 3.537 -2.388 0.496 -2718 1820 2277
H24 -1.868 0.576 1.381 -131 528 2123
H25 -3.355 -0.894 0.021 2820 1673 -1122

Bond to hydrogen, length, relaxed length, force on H away from its neighbour:
N1–H15 0.995 1.007 627
N1–H16 0.919 1.006 5012
C3–H17 1.205 1.083 -2699
C4–H18 0.919 1.082 9223
C6–H19 1.128 1.085 -1261
C8–H20 1.044 1.083 1551
C9–H21 1.052 1.090 1484
C9–H22 1.220 1.090 -2715
O12–H23 1.076 0.967 -3955
C13–H24 1.025 1.081 2043
C14–H25 1.285 1.083 -3450

CC(=O)/C=C/C=C\CC(C)=O

Energy above the relaxed shape: 3090 meV

atom x y z Fx Fy Fz
C1 1.080 -2.386 -1.982 3049 -247 589
C2 -0.195 -1.953 -2.542 -1538 -5691 -4472
O3 -0.619 -2.567 -3.656 1599 3158 3943
C4 -1.100 -1.286 -1.733 -4529 3313 -4
C5 -0.891 -0.761 -0.480 2638 -2524 -3291
C6 -1.741 0.130 0.093 2442 424 4027
C7 -1.488 0.714 1.254 3721 964 3925
C8 -0.063 0.619 2.073 -1423 -680 -3327
C9 1.017 1.334 1.222 -919 1705 3936
C10 1.006 2.861 1.479 921 -2595 3219
O11 1.913 0.769 0.666 4 -391 -885
H12 1.682 -1.449 -1.780 -359 -1047 111
H13 0.994 -2.970 -0.959 40 1103 -2203
H14 1.665 -2.970 -2.782 -1008 656 1484
H15 -2.134 -0.993 -2.279 2439 -835 1302
H16 0.087 -0.989 -0.054 -359 223 281
H17 -2.593 0.406 -0.254 -5391 1086 -2995
H18 -2.017 1.412 1.890 -1169 34 -1075
H19 0.291 -0.368 2.020 144 -1636 368
H20 -0.177 0.904 3.107 86 613 -20
H21 0.094 3.237 1.246 -2728 1316 -814
H22 1.737 3.134 0.853 2656 2082 -2153
H23 1.243 3.176 2.579 -315 -1031 -1943

Bond to hydrogen, length, relaxed length, force on H away from its neighbour:
C1–H12 1.132 1.089 -1038
C1–H13 1.181 1.090 -2456
C1–H14 1.150 1.086 -1878
C4–H15 1.205 1.084 -2885
C5–H16 1.091 1.083 -259
C6–H17 0.960 1.083 6176
C7–H18 1.082 1.082 -38
C8–H19 1.050 1.088 1568
C8–H20 1.079 1.091 134
C10–H21 1.014 1.091 3130
C10–H22 1.000 1.085 3856
C10–H23 1.169 1.091 -2171

C=CCCC(=O)C(=O)COC(F)(F)F

Energy above the relaxed shape: 11435 meV

atom x y z Fx Fy Fz
C1 0.930 -0.760 -2.074 2275 -6513 5011
C2 1.503 -1.859 -0.894 -2204 13552 -4633
C3 1.940 -1.153 0.311 4965 520 -2896
C4 1.263 -1.435 1.478 -7307 -4209 822
C5 -0.190 -0.982 1.415 -8398 -4840 -1871
O6 -1.288 -2.009 1.164 6003 5947 1393
C7 -0.623 0.660 1.231 2613 -8376 -1404
O8 0.449 1.148 1.205 691 4070 258
C9 -1.892 0.702 0.444 4647 10471 12406
O10 -1.931 2.263 0.530 -3635 -3470 -974
C11 -1.821 2.578 -0.711 4537 4541 -2891
F12 -0.512 2.236 -1.086 -1179 -924 -847
F13 -2.610 2.209 -1.793 692 297 2918
F14 -1.661 3.942 -0.685 -1691 -629 -748
H15 0.432 -1.187 -2.931 197 494 -157
H16 1.183 0.201 -1.775 -18 1796 -289
H17 1.222 -2.701 -1.184 -1841 -7773 -1231
H18 2.040 0.021 0.264 501 -2584 -733
H19 2.880 -1.795 0.415 243 1918 420
H20 1.020 -2.540 1.606 1014 1212 425
H21 1.365 -0.904 2.305 2720 1899 4157
H22 -2.535 0.417 1.108 -4424 -1780 3273
H23 -1.954 0.310 -0.336 -404 -5619 -12410

Bond to hydrogen, length, relaxed length, force on H away from its neighbour:
C1–H15 1.079 1.080 -162
C1–H16 1.038 1.083 1576
C2–H17 0.934 1.086 7945
C3–H18 1.179 1.089 -2501
C3–H19 1.143 1.091 -839
C4–H20 1.139 1.089 -1345
C4–H21 0.988 1.090 4781
C9–H22 0.967 1.087 5712
C9–H23 0.875 1.091 13606

O=C1OC[C@H](c2ccccc2)[C@H]1C1CCC1

Energy above the relaxed shape: 369 meV

atom x y z Fx Fy Fz
O1 0.106 -0.716 3.788 -1044 869 -1534
C2 -0.463 -0.231 2.818 1497 -970 1825
O3 -1.627 0.445 2.927 314 -61 261
C4 -2.066 0.842 1.639 -1179 -1567 -973
C5 -0.847 0.822 0.733 701 -43 326
C6 -1.146 0.684 -0.725 791 1204 -380
C7 -1.796 -0.409 -1.243 -436 -1014 339
C8 -2.028 -0.509 -2.602 -433 560 -547
C9 -1.673 0.548 -3.461 -740 -2134 -478
C10 -1.036 1.634 -2.954 787 1016 -672
C11 -0.730 1.691 -1.622 134 700 2026
C12 0.006 -0.301 1.377 -1842 -890 -687
C13 1.481 -0.229 1.156 338 -542 -576
C14 2.046 -0.480 -0.295 -523 -462 680
C15 3.244 -1.211 0.396 -1035 1001 -584
C16 2.381 -1.413 1.621 -296 701 1067
H17 -2.540 1.802 1.708 -213 372 76
H18 -2.827 0.066 1.275 862 1105 460
H19 -0.290 1.748 0.897 -30 113 -79
H20 -2.123 -1.198 -0.556 77 187 -414
H21 -2.585 -1.343 -3.002 145 -142 11
H22 -1.871 0.408 -4.526 43 344 335
H23 -0.712 2.428 -3.614 -64 49 50
H24 -0.223 2.582 -1.191 -326 -748 -469
H25 -0.424 -1.293 0.999 678 999 385
H26 1.836 0.728 1.528 267 76 166
H27 2.247 0.389 -0.912 -4 17 -130
H28 1.374 -1.189 -0.825 497 419 197
H29 3.597 -2.061 -0.113 682 -1010 -484
H30 4.021 -0.496 0.582 544 180 70
H31 1.828 -2.350 1.589 -23 -19 62
H32 2.844 -1.273 2.608 -170 -311 -330

Bond to hydrogen, length, relaxed length, force on H away from its neighbour:
C4–H17 1.073 1.086 432
C4–H18 1.146 1.091 -1466
C5–H19 1.093 1.093 69
C7–H20 1.096 1.082 -417
C8–H21 1.080 1.081 31
C9–H22 1.092 1.081 -379
C10–H23 1.082 1.081 -14
C11–H24 1.112 1.082 -930
C12–H25 1.145 1.097 -1247
C13–H26 1.086 1.093 211
C14–H27 1.085 1.087 87
C14–H28 1.111 1.091 -662
C15–H29 1.052 1.086 1279
C15–H30 1.072 1.089 526
C16–H31 1.088 1.090 26
C16–H32 1.099 1.086 -408